Conformers of C[Si](C)(C)[C@@H](O)/C=C\C#N, calculated (gas phase, atoms numbered as in the SMILES, hydrogens last, ±0.004 eV)

| conformer | shape | ΔE (eV) |
| --- | --- | --- |
| 1 | C1-Si2-C5-O6 59°; Si2-C5-O6-H21 -171°; Si2-C5-C7-C8 96° | 0.000 |
| 2 | C1-Si2-C5-O6 -179°; Si2-C5-O6-H21 64°; Si2-C5-C7-C8 -96° | 0.053 |
| 3 | C1-Si2-C5-O6 -60°; Si2-C5-O6-H21 175°; Si2-C5-C7-C8 -106° | 0.065 |